# Computed bond lengths and angles (gas phase, atoms numbered as in the SMILES, hydrogens last)

## CC(=O)Nc1nc(-c2ccccc2)co1

bond: length (Å)
C1-C2: 1.497
C2=O3: 1.211
C2-N4: 1.392
N4-C5: 1.370
C5:N6: 1.289
N6:C7: 1.402
C7-C8: 1.462
C8:C9: 1.395
C9:C10: 1.390
C10:C11: 1.390
C11:C12: 1.393
C12:C13: 1.387
C7:C14: 1.352
C14:O15: 1.380
O15:C5: 1.347
C13:C8: 1.398

angle: value (degrees)
C1-C2-O3: 124.0
C1-C2-N4: 117.9
O3-C2-N4: 118.1
C2-N4-C5: 129.6
N4-C5-N6: 130.4
N4-C5-O15: 114.0
N6-C5-O15: 115.7
C5-N6-C7: 103.8
N6-C7-C8: 121.3
N6-C7-C14: 108.7
C8-C7-C14: 130.0
C7-C8-C9: 119.9
C7-C8-C13: 121.0
C9-C8-C13: 119.1

## CC(=O)Nc1nc(CN)co1

bond: length (Å)
C1-C2: 1.497
C2=O3: 1.211
C2-N4: 1.392
N4-C5: 1.370
C5:N6: 1.290
N6:C7: 1.402
C7-C8: 1.492
C8-N9: 1.460
C7:C10: 1.346
C10:O11: 1.383
O11:C5: 1.347

angle: value (degrees)
C1-C2-O3: 124.0
C1-C2-N4: 117.9
O3-C2-N4: 118.1
C2-N4-C5: 129.7
N4-C5-N6: 130.4
N4-C5-O11: 113.9
N6-C5-O11: 115.7
C5-N6-C7: 103.7
N6-C7-C8: 120.5
N6-C7-C10: 109.0
C8-C7-C10: 130.5
C7-C8-N9: 114.6
C7-C10-O11: 108.1
C10-O11-C5: 103.5

## CC(=O)Nc1nc(F)co1

bond: length (Å)
C1-C2: 1.497
C2=O3: 1.209
C2-N4: 1.396
N4-C5: 1.366
C5:N6: 1.295
N6:C7: 1.372
C7-F8: 1.315
C7:C9: 1.344
C9:O10: 1.387
O10:C5: 1.344

angle: value (degrees)
C1-C2-O3: 124.2
C1-C2-N4: 117.9
O3-C2-N4: 117.9
C2-N4-C5: 129.7
N4-C5-N6: 129.9
N4-C5-O10: 114.5
N6-C5-O10: 115.6
C5-N6-C7: 102.4
N6-C7-F8: 119.7
N6-C7-C9: 112.1
F8-C7-C9: 128.2
C7-C9-O10: 105.6
C9-O10-C5: 104.3

## CC(=O)Nc1nc(O)co1

bond: length (Å)
C1-C2: 1.497
C2=O3: 1.210
C2-N4: 1.392
N4-C5: 1.368
C5:N6: 1.295
N6:C7: 1.385
C7-O8: 1.342
C7:C9: 1.346
C9:O10: 1.393
O10:C5: 1.337

angle: value (degrees)
C1-C2-O3: 123.9
C1-C2-N4: 118.0
O3-C2-N4: 118.1
C2-N4-C5: 130.0
N4-C5-N6: 130.0
N4-C5-O10: 114.4
N6-C5-O10: 115.6
C5-N6-C7: 103.0
N6-C7-O8: 120.8
N6-C7-C9: 110.8
O8-C7-C9: 128.3
C7-C9-O10: 106.2
C9-O10-C5: 104.3

## CC(=O)Nc1ncco1

bond: length (Å)
C1-C2: 1.497
C2=O3: 1.211
C2-N4: 1.392
N4-C5: 1.370
C5:N6: 1.290
N6:C7: 1.397
C7:C8: 1.344
C8:O9: 1.380
O9:C5: 1.349

angle: value (degrees)
C1-C2-O3: 124.0
C1-C2-N4: 117.9
O3-C2-N4: 118.1
C2-N4-C5: 129.6
N4-C5-N6: 130.4
N4-C5-O9: 114.0
N6-C5-O9: 115.6
C5-N6-C7: 103.3
N6-C7-C8: 109.7
C7-C8-O9: 107.7
C8-O9-C5: 103.7

## CC(=O)Oc1coc(C#N)n1

bond: length (Å)
C1-C2: 1.494
C2=O3: 1.198
C2-O4: 1.366
O4-C5: 1.357
C5:C6: 1.359
C6:O7: 1.369
O7:C8: 1.344
C8-C9: 1.424
C9#N10: 1.157
C8:N11: 1.295
N11:C5: 1.371

angle: value (degrees)
C1-C2-O3: 127.0
C1-C2-O4: 109.9
O3-C2-O4: 123.0
C2-O4-C5: 118.7
O4-C5-C6: 133.2
O4-C5-N11: 116.3
C6-C5-N11: 110.5
C5-C6-O7: 106.5
C6-O7-C8: 104.4
O7-C8-C9: 117.7
O7-C8-N11: 115.3
C9-C8-N11: 127.0
C8-C9-N10: 179.6
C8-N11-C5: 103.3